Electron affinities of radicals, calculated (gas phase, 298.15 K, machine-learned potential, ±0.02 eV):

radical	anion	electron affinity (eV)
[O]Cc1cnc(C=O)nc1	O=Cc1ncc(C[O-])cn1	2.849